Fish of single atoms of B and N, B7N7, computed

Start (Å):
B (3.15, 0.76, 0.08); N (1.72, 1.63, 0.05); B (0.18, 2.25, 0.02); N (-1.12, 1.46, 0.04); B (-2.33, 0.30, -0.06); N (-3.59, -0.72, -0.06); B (-4.64, -1.72, 0.04); N (-4.58, 0.04, 0.04); B (-4.80, 1.66, -0.04); N (-3.58, 0.70, -0.02); B (-0.90, -1.46, -0.08); N (0.28, -2.17, 0.10); B (1.72, -1.52, 0.06); N (3.23, -0.76, -0.01)

Relaxed: B7N7
Energy released: 24.5 eV, ±2%

Ladder of single atoms of Ca and F, Ca8F8

Start (Å):
Ca (0.13, 2.36, 0.02); F (-0.07, 4.82, 0.05); Ca (-0.01, 7.16, 0.01); F (0.08, 9.47, -0.05); Ca (0.06, 11.91, -0.08); F (-0.07, 14.30, 0.04); Ca (4.95, 0.05, -0.06); F (4.94, 2.51, 0.01); Ca (5.05, 4.81, 0.09); F (5.05, 7.18, 0.08); Ca (5.08, 9.48, -0.02); F (5.12, 11.90, -0.02); Ca (4.92, 14.22, 0.03); F (2.55, 2.75, -0.02); Ca (2.55, 7.39, 0.06); F (2.56, 12.20, -0.11)

Relaxed: Ca8F8
Energy released: 13.6 eV, ±2%

Heated to 2200 K, 1.5 ps at each temperature: Ca7F7 and CaF

Snake of single atoms of C and F, C6F6

Start (Å):
C -0.10 -0.03 -0.05
F 0.76 1.17 0.06
F 1.85 1.83 0.04
C 2.73 0.91 -0.03
F 3.56 -0.14 0.12
F 4.29 -1.28 0.00
F 5.46 -1.76 0.05
F 6.45 -0.80 -0.14
C 7.04 0.33 -0.18
C 7.94 1.46 0.05
C 9.14 1.57 -0.00
C 9.92 0.64 0.00

Relaxed: C2F3, C4F and F2
Energy released: 862 kcal/mol, ±2%

Relaxed positions (Å):
C (2.95, 0.99, 0.80); F (1.97, 1.59, 0.18); F (4.47, 2.75, 1.00); C (4.09, 1.51, 1.21); F (5.01, 0.82, 1.84); F (5.08, -2.13, 1.06); F (4.55, -2.87, -0.02); F (4.12, -0.82, -2.22); C (5.15, -0.26, -1.75); C (6.14, 0.25, -1.27); C (7.20, 0.92, -0.74); C (8.30, 1.16, -0.18)

Spider of single atoms of C, H, N and O, C10H9N9O10

Start (Å):
C (1.09, -0.05, 0.00); O (-0.24, 1.04, -0.09); H (-0.91, 0.47, 0.05); C (-0.87, -0.48, -0.06); N (-0.21, -1.07, 0.02); O (0.68, -0.96, -0.05); H (2.03, 0.87, 0.47); C (2.78, 1.17, 0.82); N (3.45, 1.45, 0.17); O (4.11, 1.72, -0.75); H (0.84, 1.94, 0.36); C (1.18, 2.77, 0.85); N (1.43, 3.46, 0.13); O (1.65, 4.09, -0.73); H (-0.76, 1.94, 0.47); C (-1.26, 2.93, 0.90); N (-1.49, 3.40, 0.14); O (-1.67, 4.14, -0.72); H (-1.96, 0.84, 0.52); C (-2.89, 1.19, 0.94); N (-3.53, 1.43, 0.08); O (-4.14, 1.63, -0.72); H (-1.92, -0.94, 0.42); C (-2.79, -1.18, 1.02); N (-3.48, -1.50, 0.01); O (-4.10, -1.71, -0.82); H (-0.73, -1.96, 0.49); C (-1.20, -2.85, 0.95); N (-1.29, -3.39, 0.05); O (-1.68, -4.10, -0.68); H (0.72, -1.97, 0.49); C (1.17, -2.77, 0.83); N (1.40, -3.32, 0.01); O (1.77, -4.03, -0.74); H (1.87, -0.82, 0.46); C (2.88, -1.20, 0.88); N (3.53, -1.40, 0.04); O (4.13, -1.66, -0.72)

Relaxed: 8 CHNO, CO2 and CHN
Energy released: 9388 kJ/mol, ±2%

Relaxed positions (Å):
C (2.25, 0.41, -0.83); O (1.64, 1.39, -0.89); H (-1.76, 0.31, -1.42); C (-1.07, -0.52, -1.33); N (-0.33, -1.40, -1.22); O (2.88, -0.57, -0.76); H (5.69, 0.94, -1.27); C (5.16, 1.82, -1.59); N (4.58, 2.77, -1.92); O (3.98, 3.76, -2.28); H (2.58, 4.39, -1.12); C (1.81, 4.59, -0.39); N (1.00, 4.69, 0.43); O (0.14, 4.81, 1.29); H (-0.74, 3.18, 1.52); C (-1.17, 2.19, 1.54); N (-1.62, 1.12, 1.51); O (-2.12, 0.01, 1.48); H (-5.54, 1.40, 0.99); C (-4.79, 1.58, 0.25); N (-3.94, 1.65, -0.53); O (-3.04, 1.74, -1.35); H (-5.92, -2.82, 2.18); C (-6.23, -1.79, 2.25); N (-6.46, -0.66, 2.26); O (-6.72, 0.53, 2.28); H (-2.04, -2.07, 1.10); C (-2.76, -2.84, 1.24); N (-3.66, -3.53, 1.47); O (-4.60, -4.26, 1.71); H (0.98, -2.93, -0.74); C (1.75, -3.57, -0.37); N (2.65, -4.15, 0.07); O (3.60, -4.76, 0.53); H (5.05, -3.49, 0.32); C (5.59, -2.60, 0.05); N (6.09, -1.62, -0.30); O (6.63, -0.58, -0.65)

Spiral of single atoms of Zn, Zn29

Start (Å):
Zn (-0.62, 1.29, 0.05); Zn (-2.24, -0.07, -0.00); Zn (-1.89, -2.36, -0.00); Zn (0.09, -3.53, 0.03); Zn (2.34, -3.01, 0.00); Zn (4.19, -1.32, -0.01); Zn (4.61, 0.95, -0.02); Zn (3.86, 3.17, -0.04); Zn (2.20, 4.82, 0.03); Zn (0.12, 5.61, -0.00); Zn (-2.35, 5.58, 0.08); Zn (-4.23, 4.53, -0.03); Zn (-5.85, 2.76, -0.02); Zn (-6.77, 0.49, 0.08); Zn (-6.65, -1.88, 0.06); Zn (-6.16, -4.09, -0.01); Zn (-4.51, -5.93, 0.03); Zn (-2.70, -7.32, -0.01); Zn (-0.38, -7.87, -0.06); Zn (2.00, -8.01, -0.01); Zn (4.33, -7.23, 0.04); Zn (6.14, -5.81, 0.02); Zn (7.74, -4.13, -0.07); Zn (8.86, -1.96, 0.06); Zn (9.10, 0.44, -0.01); Zn (9.08, 2.75, -0.00); Zn (8.07, 4.97, -0.14); Zn (6.89, 6.86, -0.05); Zn (5.21, 8.55, 0.02)

Relaxed: Zn29
Energy released: 16.9 eV, ±2%

Heated to 2200 K, 1.5 ps at each temperature: Zn16, Zn3 and 10 Zn

Tree of single atoms of N, N12

Start (Å):
N 0.06 -0.02 -0.05
N 0.06 1.19 0.01
N 0.06 2.43 0.04
N 0.01 3.76 -0.02
N -0.03 5.09 -0.03
N 0.07 6.28 0.06
N -2.76 2.62 0.10
N -1.40 2.26 0.02
N 1.34 2.33 -0.15
N 2.79 2.79 0.09
N -1.78 4.95 -0.10
N 1.87 4.91 -0.06

Relaxed: 6 N2 (nitrogen)
Energy released: 43.5 eV, ±2%